Bond dissociation enthalpies (calculated, gas phase, 298.15 K, ±0.02 eV)

CCn1cc2c(c1C(F)F)CCS2:

| bond | radicals formed | bond dissociation enthalpy (eV) |
| --- | --- | --- |
| C-N | ethyl radical, [CH2]C + FC(F)C1=C2CCSC2=C[N]1 | 3.333 |
| C-C | methyl radical, [CH3] + [CH2]n1cc2c(c1C(F)F)CCS2 | 3.633 |
| C-H | CCn1cc2c(c1C(F)F)[CH]CS2 + hydrogen atom, [H] | 3.745 |
| C-H | CCn1cc2c(c1C(F)F)C[CH]S2 + hydrogen atom, [H] | 3.947 |
| C-H | C[CH]n1cc2c(c1C(F)F)CCS2 + hydrogen atom, [H] | 4.009 |
| C-H | CCn1cc2c(c1[C](F)F)CCS2 + hydrogen atom, [H] | 4.133 |
| C-H | [CH2]Cn1cc2c(c1C(F)F)CCS2 + hydrogen atom, [H] | 4.457 |
| C-F | CCn1cc2c(c1[CH]F)CCS2 + fluorine atom, [F] | 4.691 |
| C-C | CCn1[c]c2c(c1)SCC2 + F[CH]F | 4.921 |
| C-H | CCn1[c]c2c(c1C(F)F)CCS2 + hydrogen atom, [H] | 5.206 |

CCn1ccc(C)c1:

| bond | radicals formed | bond dissociation enthalpy (eV) |
| --- | --- | --- |
| C-N | ethyl radical, [CH2]C + CC1=C[N]C=C1 | 3.388 |
| C-C | methyl radical, [CH3] + [CH2]n1ccc(C)c1 | 3.588 |
| C-H | [CH2]c1ccn(CC)c1 + hydrogen atom, [H] | 3.894 |
| C-H | C[CH]n1ccc(C)c1 + hydrogen atom, [H] | 3.979 |
| C-H | [CH2]Cn1ccc(C)c1 + hydrogen atom, [H] | 4.435 |
| C-C | CCn1c[c]cc1 + methyl radical, [CH3] | 4.724 |
| C-H | CCn1c[c]c(C)c1 + hydrogen atom, [H] | 5.159 |
| C-H | CCn1[c]cc(C)c1 + hydrogen atom, [H] | 5.172 |
| C-H | CCn1[c]c(C)cc1 + hydrogen atom, [H] | 5.185 |

CCn1ccc(S)n1:

| bond | radicals formed | bond dissociation enthalpy (eV) |
| --- | --- | --- |
| S-H | CCn1ccc([S])n1 + hydrogen atom, [H] | 3.463 |
| C-C | methyl radical, [CH3] + [CH2]n1ccc(S)n1 | 3.637 |
| C-N | ethyl radical, [CH2]C + SC1=N[N]C=C1 | 3.737 |
| C-H | C[CH]n1ccc(S)n1 + hydrogen atom, [H] | 3.997 |
| C-S | CCn1cc[c]n1 + sulfanyl radical, [SH] | 3.998 |
| C-H | [CH2]Cn1ccc(S)n1 + hydrogen atom, [H] | 4.462 |
| C-H | CCn1[c]cc(S)n1 + hydrogen atom, [H] | 5.169 |
| C-H | CCn1c[c]c(S)n1 + hydrogen atom, [H] | 5.254 |